House of single atoms of Ca and F, Ca14F2, calculated

Start (Å):
F (-4.27, -0.09, 0.10); Ca (-2.26, 0.06, 0.04); Ca (-0.31, 0.01, 0.04); Ca (1.77, 0.02, -0.15); Ca (3.69, -0.07, -0.07); Ca (4.38, 1.46, -0.04); Ca (4.27, 3.44, -0.03); Ca (4.22, 5.37, -0.01); Ca (3.14, 6.97, 0.04); Ca (1.61, 8.39, -0.01); F (0.26, 9.69, -0.11); Ca (-1.16, 8.71, -0.03); Ca (-2.62, 7.28, -0.11); Ca (-4.06, 5.94, -0.10); Ca (-4.36, 3.92, 0.10); Ca (-4.23, 2.00, -0.07)

Relaxed: Ca14F2
Energy released: 1555 kcal/mol, ±2%

Relaxed positions (Å):
F (-2.69, 0.01, 1.23); Ca (-1.65, -0.41, -0.59); Ca (-1.95, 3.45, -1.39); Ca (0.57, 1.37, -3.30); Ca (2.12, -1.28, -1.27); Ca (4.08, 2.10, -1.90); Ca (1.14, 1.93, 0.29); Ca (3.64, 4.72, 1.03); Ca (1.54, 4.99, -2.01); Ca (1.81, 8.15, 0.34); F (0.66, 9.39, 1.67); Ca (-1.33, 8.72, 2.04); Ca (-0.17, 5.12, 1.50); Ca (-1.54, 7.19, -1.42); Ca (-3.77, 5.67, 1.29); Ca (-2.38, 1.95, 2.07)